Enthalpies of isomers (computed, gas phase, 298.15 K)

**C6H9BF2O2 (±0.9 kJ/mol)**

| isomer | ΔH relative to the lowest isomer listed (kJ/mol) |
| --- | --- |
| OB(O)/C=C/[C@@H]1C[C@H]1C(F)F | 0.0 |
| OB(O)/C=C\[C@@H]1C[C@H]1C(F)F | 4.6 |
| OB(O)/C=C/[C@@H]1C[C@@H]1C(F)F | 5.8 |
| OB(O)/C=C\[C@@H]1C[C@@H]1C(F)F | 11.1 |

**C12H22S (±1 kJ/mol)**

| isomer | ΔH relative to the lowest isomer listed (kJ/mol) |
| --- | --- |
| CC[C@@H]1C[C@@H]2CCC[C@@H]2CC[C@@H]1S | 0.0 |
| CC[C@@H]1C[C@@H]2CCC[C@@H]2CC[C@H]1S | 1.7 |
| CC[C@@H]1C[C@@H]2CCC[C@H]2CC[C@H]1S | 5.1 |
| CC[C@@H]1C[C@H]2CCC[C@@H]2CC[C@@H]1S | 5.2 |

**C10H16O (±0.9 kJ/mol)**

| isomer | ΔH relative to the lowest isomer listed (kJ/mol) |
| --- | --- |
| C1C[C@@H]2CCO[C@H]3CC[C@@]23C1 | 0.0 |
| C1C[C@@H]2CCO[C@@H]3CC[C@]23C1 | 19.5 |
| C1C[C@@H]2CCO[C@@H]3CC[C@@]23C1 | 50.0 |
| C1C[C@@H]2CCO[C@H]3CC[C@]23C1 | 177.1 |

**C12H14OS (±3 kJ/mol)**

| isomer | ΔH relative to the lowest isomer listed (kJ/mol) |
| --- | --- |
| CC(=O)C[C@@H]1CCC=C1c1cccs1 | 0.0 |
| COc1ccc([C@@H]2CCC=C2S)cc1 | 35.9 |
| CS[C@@H]1CCC=C1Oc1ccccc1 | 45.5 |
| CS/C=C(\Oc1ccccc1)C1CC1 | 136.7 |
| CS/C=C/[C@@H]1C[C@@H]1Oc1ccccc1 | 140.3 |
| CS[C@@H]1C[C@H]1/C=C\Oc1ccccc1 | 140.4 |
| C[S@@](=O)/C=C/[C@H]1C[C@@H]1c1ccccc1 | 161.2 |
| C=CC(C=C)OC/C=C/c1cccs1 | 196.4 |

**C10H8N2O2S (±3 kJ/mol)**

| isomer | ΔH relative to the lowest isomer listed (kJ/mol) |
| --- | --- |
| O=S(=O)(c1ccccc1)c1cnccn1 | 0.0 |
| C#Cc1c(CO)cc(CO)c2nsnc12 | 97.1 |

**C7H14BrNOS (±2 kJ/mol)**

| isomer | ΔH relative to the lowest isomer listed (kJ/mol) |
| --- | --- |
| CS[C@@H]1CC[C@@](O)(Br)[C@H](N)C1 | 0.0 |
| CCO[C@@]1(S)CC[C@@H](Br)NC1 | 61.8 |
| CO[C@@H]1C[C@H](Br)CS[C@H]1CN | 83.8 |
| C[C@@H]1CC[C@@H](Br)C[C@@]1(S)NO | 152.7 |

**C7H9ClO3 (±0.9 kJ/mol)**

| isomer | ΔH relative to the lowest isomer listed (kJ/mol) |
| --- | --- |
| COC(=O)/C=C/C(=O)CCCl | 0.0 |
| COC(=O)/C=C\C(=O)CCCl | 11.6 |

**C5H5N3O (±1.7 kJ/mol)**

| isomer | ΔH relative to the lowest isomer listed (kJ/mol) |
| --- | --- |
| CC(=O)c1cncnn1 | 0.0 |
| C=Cc1cnnc(O)n1 | 3.2 |
| CC(=O)c1nccnn1 | 14.6 |
| COc1c[nH]nc1C#N | 18.3 |
| Cc1nnncc1C=O | 82.4 |
| c1nnnc2c1OCC2 | 93.6 |
| O/N=C/c1ccnnc1 | 138.6 |
| C#COCc1cn[nH]n1 | 215.2 |